# Geometry, computed (gas phase, Å, at the energy minimum)

## CCCCC(=O)N(CNc1cnns1)c1cnnnc1, C11H15N7OS

35
CCCCC(=O)N(CNc1cnns1)c1cnnnc1 C11H15N7OS
C 3.210 -2.902 -2.332
C 2.425 -2.037 -1.358
C 2.180 -0.637 -1.903
C 1.401 0.242 -0.931
C -0.020 -0.251 -0.770
O -0.626 -0.792 -1.679
N -0.643 -0.107 0.457
C -1.988 -0.696 0.558
N -2.971 -0.037 -0.258
C -3.297 1.270 0.034
C -3.205 1.942 1.234
N -3.660 3.224 1.191
N -4.094 3.608 0.052
S -3.964 2.353 -1.100
C -0.100 0.581 1.556
C 0.349 1.891 1.492
N 0.856 2.518 2.552
N 0.916 1.901 3.722
N 0.473 0.665 3.865
C -0.017 0.006 2.813
H 3.385 -3.898 -1.930
H 2.670 -3.009 -3.273
H 4.180 -2.455 -2.554
H 2.964 -1.965 -0.409
H 1.465 -2.512 -1.143
H 1.635 -0.699 -2.845
H 3.138 -0.155 -2.111
H 1.908 0.283 0.032
H 1.347 1.265 -1.310
H -2.290 -0.657 1.601
H -1.937 -1.730 0.232
H -2.817 -0.225 -1.237
H -2.831 1.555 2.168
H 0.302 2.469 0.579
H -0.344 -1.008 3.005

Rotational constants (GHz): 0.398, 0.219, 0.162

## CCCC[C@]1(F)c2cccnc2CC[C@H](C(F)F)[C@@H]1NOC(C)=O, C17H23F3N2O2

47
CCCC[C@]1(F)c2cccnc2CC[C@H](C(F)F)[C@@H]1NOC(C)=O C17H23F3N2O2
C 2.843 -4.304 -1.858
C 1.815 -3.230 -2.181
C 1.839 -2.085 -1.177
C 0.816 -1.011 -1.527
C 0.746 0.148 -0.540
F 2.059 0.650 -0.444
C 0.290 -0.251 0.851
C -0.355 -1.461 1.076
C -0.745 -1.810 2.362
C -0.475 -0.922 3.388
N 0.101 0.267 3.193
C 0.472 0.606 1.952
C 1.019 2.000 1.816
C 0.117 2.900 0.971
C 0.204 2.692 -0.546
C -0.694 3.712 -1.212
F -0.238 4.968 -0.971
F -0.689 3.553 -2.571
C -0.084 1.298 -1.144
N -1.477 0.875 -1.269
O -2.183 1.215 -0.065
C -2.989 0.202 0.386
C -3.546 0.598 1.720
O -3.189 -0.819 -0.200
H 2.815 -5.115 -2.583
H 2.660 -4.730 -0.871
H 3.851 -3.888 -1.856
H 1.997 -2.834 -3.184
H 0.815 -3.670 -2.202
H 2.834 -1.638 -1.156
H 1.660 -2.483 -0.176
H -0.183 -1.433 -1.645
H 1.083 -0.584 -2.496
H -0.572 -2.129 0.257
H -1.247 -2.746 2.557
H -0.744 -1.155 4.411
H 2.025 1.986 1.402
H 1.072 2.405 2.824
H -0.915 2.791 1.306
H 0.406 3.935 1.158
H 1.222 2.939 -0.856
H -1.731 3.664 -0.879
H 0.237 1.361 -2.186
H -1.929 1.444 -1.975
H -4.283 -0.135 2.029
H -2.732 0.636 2.444
H -3.995 1.588 1.666

Rotational constants (GHz): 0.287, 0.200, 0.166

## CCCC[C@]1(F)c2cccnc2CC[C@@H](C(F)F)[C@@H]1NOC(C)=O, C17H23F3N2O2

47
CCCC[C@]1(F)c2cccnc2CC[C@@H](C(F)F)[C@@H]1NOC(C)=O C17H23F3N2O2
C 3.894 -2.499 0.840
C 2.403 -2.220 0.954
C 1.963 -1.061 0.070
C 0.469 -0.792 0.195
C -0.062 0.229 -0.809
F 0.007 -0.416 -2.059
C 0.817 1.462 -0.921
C 1.557 1.671 -2.081
C 2.392 2.774 -2.173
C 2.464 3.635 -1.090
N 1.757 3.459 0.027
C 0.945 2.397 0.117
C 0.155 2.320 1.394
C -1.356 2.384 1.176
C -2.006 1.081 0.715
C -3.518 1.241 0.736
F -3.920 1.580 1.995
F -3.893 2.261 -0.084
C -1.566 0.597 -0.671
N -2.476 -0.446 -1.143
O -2.487 -1.521 -0.169
C -2.410 -2.743 -0.736
C -2.479 -3.817 0.307
O -2.270 -2.915 -1.919
H 4.195 -3.332 1.473
H 4.475 -1.625 1.137
H 4.163 -2.743 -0.188
H 1.839 -3.115 0.679
H 2.146 -1.999 1.993
H 2.207 -1.284 -0.972
H 2.528 -0.165 0.339
H -0.079 -1.719 0.029
H 0.237 -0.472 1.211
H 1.480 0.973 -2.900
H 2.975 2.959 -3.063
H 3.106 4.505 -1.112
H 0.415 1.425 1.962
H 0.466 3.175 1.990
H -1.583 3.178 0.462
H -1.826 2.664 2.117
H -1.790 0.297 1.445
H -4.062 0.352 0.439
H -1.740 1.405 -1.389
H -2.098 -0.885 -1.983
H -1.462 -4.103 0.573
H -2.991 -3.470 1.199
H -2.980 -4.683 -0.113

Rotational constants (GHz): 0.254, 0.212, 0.147